Computed bond dissociation enthalpies (gas phase, 298.15 K, some bonds left out, ±0.03 eV):

CC(=O)NC1CCC(N(C)C)C(C(C)C)C1

bond,radicals formed,bond dissociation enthalpy (eV)
C-C,[CH3] (methyl radical) + CC(C)C1CC(N[C]=O)CCC1N(C)C,3.816
C-N,C[C]=O (acetyl radical) + CC(C)C1CC([NH])CCC1N(C)C,4.206
C-N,CC([NH])=O + CC(C)C1C[CH]CCC1N(C)C,4.198
C-N,CC(=O)NC1CC[CH]C(C(C)C)C1 + C[N]C,3.355
C-N,C[N]C1CCC(NC(C)=O)CC1C(C)C + [CH3] (methyl radical),3.306
C-C,CC(=O)NC1C[CH]C(N(C)C)CC1 + C[CH]C (isopropyl radical),3.698
C-C,C[CH]C1CC(NC(C)=O)CCC1N(C)C + [CH3] (methyl radical),3.790
C-H,[CH2]C(=O)NC1CCC(N(C)C)C(C(C)C)C1 + [H] (hydrogen atom),4.266
N-H,CC(=O)[N]C1CCC(N(C)C)C(C(C)C)C1 + [H] (hydrogen atom),4.650
C-H,CC(=O)N[C]1CCC(N(C)C)C(C(C)C)C1 + [H] (hydrogen atom),4.130
C-H,CC(=O)NC1[CH]CC(N(C)C)C(C(C)C)C1 + [H] (hydrogen atom),4.306
C-H,CC(=O)NC1C[CH]C(N(C)C)C(C(C)C)C1 + [H] (hydrogen atom),4.295
C-H,CC(=O)NC1CC[C](N(C)C)C(C(C)C)C1 + [H] (hydrogen atom),4.042
C-H,[CH2]N(C)C1CCC(NC(C)=O)CC1C(C)C + [H] (hydrogen atom),3.960
C-H,CC(=O)NC1CCC(N(C)C)[C](C(C)C)C1 + [H] (hydrogen atom),4.200
C-H,C[C](C)C1CC(NC(C)=O)CCC1N(C)C + [H] (hydrogen atom),4.176
C-H,[CH2]C(C)C1CC(NC(C)=O)CCC1N(C)C + [H] (hydrogen atom),4.382
C-H,CC(=O)NC1[CH]C(C(C)C)C(N(C)C)CC1 + [H] (hydrogen atom),4.297

CC(=O)NC1CCC(O)CC1C(N)=O

bond,radicals formed,bond dissociation enthalpy (eV)
C-C,[CH3] (methyl radical) + NC(=O)C1CC(O)CCC1N[C]=O,3.964
C-N,C[C]=O (acetyl radical) + [NH]C1CCC(O)CC1C(N)=O,4.277
C-N,CC([NH])=O + NC(=O)C1[CH]CCC(O)C1,4.379
C-O,CC(=O)NC1CC[CH]CC1C(N)=O + [OH] (hydroxyl radical),4.229
C-C,CC(=O)NC1[CH]CC(O)CC1 + N[C]=O,3.934
C-N,CC(=O)NC1CCC(O)CC1[C]=O + [NH2] (amino radical),4.449
C-H,[CH2]C(=O)NC1CCC(O)CC1C(N)=O + [H] (hydrogen atom),4.395
N-H,CC(=O)[N]C1CCC(O)CC1C(N)=O + [H] (hydrogen atom),4.739
C-H,CC(=O)NC1[CH]CC(O)CC1C(N)=O + [H] (hydrogen atom),4.323
C-H,CC(=O)NC1C[CH]C(O)CC1C(N)=O + [H] (hydrogen atom),4.359
C-H,CC(=O)NC1CC[C](O)CC1C(N)=O + [H] (hydrogen atom),4.158
O-H,CC(=O)NC1CCC([O])CC1C(N)=O + [H] (hydrogen atom),4.695
C-H,CC(=O)NC1CCC(O)[CH]C1C(N)=O + [H] (hydrogen atom),4.313
C-H,CC(=O)NC1CCC(O)C[C]1C(N)=O + [H] (hydrogen atom),4.113
N-H,CC(=O)NC1CCC(O)CC1C([NH])=O + [H] (hydrogen atom),4.973

CC(=O)NC1CCC(S)C(C2CC2)C1

bond,radicals formed,bond dissociation enthalpy (eV)
C-C,[CH3] (methyl radical) + O=[C]NC1CCC(S)C(C2CC2)C1,3.825
C-N,C[C]=O (acetyl radical) + [NH]C1CCC(S)C(C2CC2)C1,4.218
C-N,CC([NH])=O + SC1CC[CH]CC1C1CC1,4.187
C-S,CC(=O)NC1CC[CH]C(C2CC2)C1 + [SH] (sulfanyl radical),3.237
C-C,CC(=O)NC1C[CH]C(S)CC1 + [CH]1CC1,4.248
C-H,[CH2]C(=O)NC1CCC(S)C(C2CC2)C1 + [H] (hydrogen atom),4.268
N-H,CC(=O)[N]C1CCC(S)C(C2CC2)C1 + [H] (hydrogen atom),4.648
C-H,CC(=O)N[C]1CCC(S)C(C2CC2)C1 + [H] (hydrogen atom),4.131
C-H,CC(=O)NC1[CH]CC(S)C(C2CC2)C1 + [H] (hydrogen atom),4.319
C-H,CC(=O)NC1C[CH]C(S)C(C2CC2)C1 + [H] (hydrogen atom),4.276
C-H,CC(=O)NC1CC[C](S)C(C2CC2)C1 + [H] (hydrogen atom),4.023
S-H,CC(=O)NC1CCC([S])C(C2CC2)C1 + [H] (hydrogen atom),3.788
C-H,CC(=O)NC1CCC(S)[C](C2CC2)C1 + [H] (hydrogen atom),4.084
C-H,CC(=O)NC1CCC(S)C([C]2CC2)C1 + [H] (hydrogen atom),4.614
C-H,CC(=O)NC1CCC(S)C(C2[CH]C2)C1 + [H] (hydrogen atom),4.707
C-H,CC(=O)NC1[CH]C(C2CC2)C(S)CC1 + [H] (hydrogen atom),4.325

CC(=O)NC1CCC([N+](=O)[O-])CC1C(C)C

bond,radicals formed,bond dissociation enthalpy (eV)
C-C,[CH3] (methyl radical) + CC(C)C1CC([N+](=O)[O-])CCC1N[C]=O,3.838
C-N,C[C]=O (acetyl radical) + CC(C)C1CC([N+](=O)[O-])CCC1[NH],4.200
C-N,CC([NH])=O + CC(C)C1[CH]CCC([N+](=O)[O-])C1,4.165
C-C,CC(=O)NC1[CH]CC([N+](=O)[O-])CC1 + C[CH]C (isopropyl radical),3.752
C-C,C[CH]C1CC([N+](=O)[O-])CCC1NC(C)=O + [CH3] (methyl radical),3.789
C-H,[CH2]C(=O)NC1CCC([N+](=O)[O-])CC1C(C)C + [H] (hydrogen atom),4.268
N-H,CC(=O)[N]C1CCC([N+](=O)[O-])CC1C(C)C + [H] (hydrogen atom),4.628
C-H,CC(=O)N[C]1CCC([N+](=O)[O-])CC1C(C)C + [H] (hydrogen atom),4.172
C-H,CC(=O)NC1[CH]CC([N+](=O)[O-])CC1C(C)C + [H] (hydrogen atom),4.304
C-H,CC(=O)NC1C[CH]C([N+](=O)[O-])CC1C(C)C + [H] (hydrogen atom),4.369
C-H,CC(=O)NC1CC[C]([N+](=O)[O-])CC1C(C)C + [H] (hydrogen atom),4.103
C-H,CC(=O)NC1CCC([N+](=O)[O-])[CH]C1C(C)C + [H] (hydrogen atom),4.304
C-H,CC(=O)NC1CCC([N+](=O)[O-])C[C]1C(C)C + [H] (hydrogen atom),4.235
C-H,C[C](C)C1CC([N+](=O)[O-])CCC1NC(C)=O + [H] (hydrogen atom),4.142
C-H,[CH2]C(C)C1CC([N+](=O)[O-])CCC1NC(C)=O + [H] (hydrogen atom),4.384
C-N,CC(=O)NC1CC[CH]CC1C(C)C + O=[N+][O-],2.727

CC(=O)OC1CCC(F)C(C(=O)O)C1

bond,radicals formed,bond dissociation enthalpy (eV)
C-C,[CH3] (methyl radical) + O=[C]OC1CCC(F)C(C(=O)O)C1,4.065
C-O,C[C]=O (acetyl radical) + [O]C1CCC(F)C(C(=O)O)C1,4.362
C-O,CC([O])=O + O=C(O)C1C[CH]CCC1F,3.931
C-F,CC(=O)OC1CC[CH]C(C(=O)O)C1 + [F] (fluorine atom),4.989
C-C,CC(=O)OC1C[CH]C(F)CC1 + O=[C]O,3.977
C-O,CC(=O)OC1CCC(F)C([C]=O)C1 + [OH] (hydroxyl radical),4.715
C-H,[CH2]C(=O)OC1CCC(F)C(C(=O)O)C1 + [H] (hydrogen atom),4.260
C-H,CC(=O)O[C]1CCC(F)C(C(=O)O)C1 + [H] (hydrogen atom),4.322
C-H,CC(=O)OC1[CH]CC(F)C(C(=O)O)C1 + [H] (hydrogen atom),4.381
C-H,CC(=O)OC1C[CH]C(F)C(C(=O)O)C1 + [H] (hydrogen atom),4.365
C-H,CC(=O)OC1CC[C](F)C(C(=O)O)C1 + [H] (hydrogen atom),4.374
C-H,CC(=O)OC1CCC(F)[C](C(=O)O)C1 + [H] (hydrogen atom),4.036
O-H,CC(=O)OC1CCC(F)C(C([O])=O)C1 + [H] (hydrogen atom),4.762
C-H,CC(=O)OC1[CH]C(C(=O)O)C(F)CC1 + [H] (hydrogen atom),4.385

CC(=O)OC1CCC(N(C)C)CC1C(N)=O

bond,radicals formed,bond dissociation enthalpy (eV)
C-C,[CH3] (methyl radical) + CN(C)C1CCC(O[C]=O)C(C(N)=O)C1,4.114
C-O,C[C]=O (acetyl radical) + CN(C)C1CCC([O])C(C(N)=O)C1,4.359
C-O,CC([O])=O + CN(C)C1CC[CH]C(C(N)=O)C1,3.965
C-N,CC(=O)OC1CC[CH]CC1C(N)=O + C[N]C,3.399
C-N,C[N]C1CCC(OC(C)=O)C(C(N)=O)C1 + [CH3] (methyl radical),3.356
C-C,CC(=O)OC1[CH]CC(N(C)C)CC1 + N[C]=O,3.816
C-N,CC(=O)OC1CCC(N(C)C)CC1[C]=O + [NH2] (amino radical),4.304
C-H,[CH2]C(=O)OC1CCC(N(C)C)CC1C(N)=O + [H] (hydrogen atom),4.317
C-H,CC(=O)O[C]1CCC(N(C)C)CC1C(N)=O + [H] (hydrogen atom),4.345
C-H,CC(=O)OC1[CH]CC(N(C)C)CC1C(N)=O + [H] (hydrogen atom),4.359
C-H,CC(=O)OC1C[CH]C(N(C)C)CC1C(N)=O + [H] (hydrogen atom),4.315
C-H,CC(=O)OC1CC[C](N(C)C)CC1C(N)=O + [H] (hydrogen atom),4.009
C-H,[CH2]N(C)C1CCC(OC(C)=O)C(C(N)=O)C1 + [H] (hydrogen atom),4.032
C-H,CC(=O)OC1CCC(N(C)C)[CH]C1C(N)=O + [H] (hydrogen atom),4.321
C-H,CC(=O)OC1CCC(N(C)C)C[C]1C(N)=O + [H] (hydrogen atom),3.921
N-H,CC(=O)OC1CCC(N(C)C)CC1C([NH])=O + [H] (hydrogen atom),4.880

CC(=O)OC1CCC(S(C)(=O)=O)CC1C(C)C

bond,radicals formed,bond dissociation enthalpy (eV)
C-C,[CH3] (methyl radical) + CC(C)C1CC(S(C)(=O)=O)CCC1O[C]=O,4.092
C-O,C[C]=O (acetyl radical) + CC(C)C1CC(S(C)(=O)=O)CCC1[O],4.378
C-O,CC([O])=O + CC(C)C1[CH]CCC(S(C)(=O)=O)C1,3.931
C-S,CC(=O)OC1CC[CH]CC1C(C)C + C[S](=O)=O,3.135
C-S,CC(=O)OC1CCC([S](=O)=O)CC1C(C)C + [CH3] (methyl radical),3.096
C-C,CC(=O)OC1[CH]CC(S(C)(=O)=O)CC1 + C[CH]C (isopropyl radical),3.797
C-C,C[CH]C1CC(S(C)(=O)=O)CCC1OC(C)=O + [CH3] (methyl radical),3.800
C-H,[CH2]C(=O)OC1CCC(S(C)(=O)=O)CC1C(C)C + [H] (hydrogen atom),4.282
C-H,CC(=O)O[C]1CCC(S(C)(=O)=O)CC1C(C)C + [H] (hydrogen atom),4.319
C-H,CC(=O)OC1[CH]CC(S(C)(=O)=O)CC1C(C)C + [H] (hydrogen atom),4.371
C-H,CC(=O)OC1C[CH]C(S(C)(=O)=O)CC1C(C)C + [H] (hydrogen atom),4.244
C-H,CC(=O)OC1CC[C](S(C)(=O)=O)CC1C(C)C + [H] (hydrogen atom),4.201
C-H,[CH2]S(=O)(=O)C1CCC(OC(C)=O)C(C(C)C)C1 + [H] (hydrogen atom),4.534
C-H,CC(=O)OC1CCC(S(C)(=O)=O)[CH]C1C(C)C + [H] (hydrogen atom),4.321
C-H,CC(=O)OC1CCC(S(C)(=O)=O)C[C]1C(C)C + [H] (hydrogen atom),4.277
C-H,C[C](C)C1CC(S(C)(=O)=O)CCC1OC(C)=O + [H] (hydrogen atom),4.185
C-H,[CH2]C(C)C1CC(S(C)(=O)=O)CCC1OC(C)=O + [H] (hydrogen atom),4.399